# Reaction enthalpies from bond strengths (calculated, gas phase, 298.15 K, bond dissociation enthalpies in kcal/mol, ±0.6 kcal/mol)

CC(=O)CCC(C)OC(=O)CBr + water (O) → CC(CO)OC(=O)CBr + acetone (CC(C)=O); broken C-C in CC(=O)CCC(C)OC(=O)CBr 87.0, O-H in water (O) 118.6; formed C-O in CC(CO)OC(=O)CBr 95.8, C-H in acetone (CC(C)=O) 96.4; ΔH 205.6 - 192.2 = 13.4 kcal/mol

O=CCOC(=O)C(O)Cc1ccccc1 + water (O) → O=CCOO + O=CC(O)Cc1ccccc1; broken O-C in O=CCOC(=O)C(O)Cc1ccccc1 101.7, O-H in water (O) 118.6; formed O-O in O=CCOO 45.5, C-H in O=CC(O)Cc1ccccc1 91.2; ΔH 220.3 - 136.7 = 83.6 kcal/mol

CC(=O)c1ncccc1CO + water (O) → CC(=O)c1ncccc1C(O)O + hydrogen ([H][H]); broken C-H in CC(=O)c1ncccc1CO 77.8, O-H in water (O) 118.6; formed C-O in CC(=O)c1ncccc1C(O)O 80.5, H-H in hydrogen ([H][H]) 104.1; ΔH 196.4 - 184.6 = 11.8 kcal/mol